**Bond lengths and angles of CC(=O)NCOC(=O)[C@@H]1CCCO[C@H](NO)[C@]1(F)C(N)=O, computed (gas phase, atoms numbered as in the SMILES, hydrogens last)**

bond: length (Å)
- C1-C2: 1.504
- C2=O3: 1.213
- C2-N4: 1.381
- N4-C5: 1.417
- C5-O6: 1.452
- O6-C7: 1.332
- C7=O8: 1.213
- C7-C9: 1.511
- C9-C10: 1.539
- C10-C11: 1.526
- C11-C12: 1.532
- C12-O13: 1.422
- O13-C14: 1.408
- C14-N15: 1.435
- N15-O16: 1.429
- C14-C17: 1.546
- C17-F18: 1.402
- C17-C19: 1.533
- C19-N20: 1.349
- C19=O21: 1.217
- C17-C9: 1.533
- C1-H22: 1.090
- C1-H23: 1.089
- C1-H24: 1.084
- N4-H25: 1.006
- C5-H26: 1.082
- C5-H27: 1.085
- C9-H28: 1.090
- C10-H29: 1.088
- C10-H30: 1.091
- C11-H31: 1.091
- C11-H32: 1.090
- C12-H33: 1.087
- C12-H34: 1.088
- C14-H35: 1.090
- N15-H36: 1.015
- O16-H37: 0.960
- N20-H38: 1.003
- N20-H39: 1.004

angle: value (degrees)
- C1-C2-O3: 123.8
- C1-C2-N4: 114.3
- O3-C2-N4: 121.9
- C2-N4-C5: 119.5
- N4-C5-O6: 111.7
- C5-O6-C7: 114.4
- O6-C7-O8: 123.3
- O6-C7-C9: 110.9
- O8-C7-C9: 125.6
- C7-C9-C10: 111.1
- C7-C9-C17: 114.2
- C10-C9-C17: 113.3
- C9-C10-C11: 117.3
- C10-C11-C12: 114.7